**Computed bond strengths (gas phase, 298.15 K, ±0.02 eV)**

CC(=O)c1cccc(NCBr)c1

{"bond": "C-H", "radicals_formed": "CC(=O)c1cc[c]c(NCBr)c1 + hydrogen atom ([H])", "bond_dissociation_enthalpy_ev": 4.901}
{"bond": "C-H", "radicals_formed": "CC(=O)c1[c]ccc(NCBr)c1 + hydrogen atom ([H])", "bond_dissociation_enthalpy_ev": 4.898}
{"bond": "C-H", "radicals_formed": "CC(=O)c1c[c]cc(NCBr)c1 + hydrogen atom ([H])", "bond_dissociation_enthalpy_ev": 4.897}
{"bond": "C-H", "radicals_formed": "CC(=O)c1[c]c(NCBr)ccc1 + hydrogen atom ([H])", "bond_dissociation_enthalpy_ev": 4.864}
{"bond": "C-N", "radicals_formed": "CC(=O)c1c[c]ccc1 + [NH]CBr", "bond_dissociation_enthalpy_ev": 4.510}
{"bond": "C-C", "radicals_formed": "acetyl radical (C[C]=O) + BrCNc1c[c]ccc1", "bond_dissociation_enthalpy_ev": 4.258}
{"bond": "C-H", "radicals_formed": "[CH2]C(=O)c1cccc(NCBr)c1 + hydrogen atom ([H])", "bond_dissociation_enthalpy_ev": 4.189}
{"bond": "C-H", "radicals_formed": "CC(=O)c1cccc(N[CH]Br)c1 + hydrogen atom ([H])", "bond_dissociation_enthalpy_ev": 4.174}
{"bond": "N-H", "radicals_formed": "CC(=O)c1cccc([N]CBr)c1 + hydrogen atom ([H])", "bond_dissociation_enthalpy_ev": 4.003}
{"bond": "C-C", "radicals_formed": "methyl radical ([CH3]) + O=[C]c1cccc(NCBr)c1", "bond_dissociation_enthalpy_ev": 3.704}
{"bond": "C-N", "radicals_formed": "CC(=O)c1cccc([NH])c1 + [CH2]Br", "bond_dissociation_enthalpy_ev": 3.338}
{"bond": "C-Br", "radicals_formed": "[CH2]Nc1cccc(C(C)=O)c1 + bromine atom ([Br])", "bond_dissociation_enthalpy_ev": 2.824}

CS(=O)(=O)c1cnc(CN)cn1

{"bond": "C-H", "radicals_formed": "CS(=O)(=O)c1[c]nc(CN)cn1 + hydrogen atom ([H])", "bond_dissociation_enthalpy_ev": 4.761}
{"bond": "C-H", "radicals_formed": "CS(=O)(=O)c1cnc(CN)[c]n1 + hydrogen atom ([H])", "bond_dissociation_enthalpy_ev": 4.703}
{"bond": "C-H", "radicals_formed": "[CH2]S(=O)(=O)c1cnc(CN)cn1 + hydrogen atom ([H])", "bond_dissociation_enthalpy_ev": 4.542}
{"bond": "N-H", "radicals_formed": "CS(=O)(=O)c1cnc(C[NH])cn1 + hydrogen atom ([H])", "bond_dissociation_enthalpy_ev": 4.329}
{"bond": "C-C", "radicals_formed": "CS(=O)(=O)c1cn[c]cn1 + [CH2]N", "bond_dissociation_enthalpy_ev": 4.055}
{"bond": "C-S", "radicals_formed": "C[S](=O)=O + NCc1cn[c]cn1", "bond_dissociation_enthalpy_ev": 3.267}
{"bond": "C-N", "radicals_formed": "[CH2]c1cnc(S(C)(=O)=O)cn1 + amino radical ([NH2])", "bond_dissociation_enthalpy_ev": 3.223}
{"bond": "C-S", "radicals_formed": "methyl radical ([CH3]) + NCc1cnc([S](=O)=O)cn1", "bond_dissociation_enthalpy_ev": 3.162}
{"bond": "C-H", "radicals_formed": "CS(=O)(=O)c1cnc([CH]N)cn1 + hydrogen atom ([H])", "bond_dissociation_enthalpy_ev": 3.161}

O=Cc1ccc(OO)cc1

{"bond": "C-H", "radicals_formed": "O=Cc1c[c]c(OO)cc1 + hydrogen atom ([H])", "bond_dissociation_enthalpy_ev": 4.962}
{"bond": "C-H", "radicals_formed": "O=Cc1[c]cc(OO)cc1 + hydrogen atom ([H])", "bond_dissociation_enthalpy_ev": 4.908}
{"bond": "C-C", "radicals_formed": "formyl radical ([CH]=O) + OOc1cc[c]cc1", "bond_dissociation_enthalpy_ev": 4.371}
{"bond": "C-H", "radicals_formed": "O=[C]c1ccc(OO)cc1 + hydrogen atom ([H])", "bond_dissociation_enthalpy_ev": 3.931}
{"bond": "O-H", "radicals_formed": "[O]Oc1ccc(C=O)cc1 + hydrogen atom ([H])", "bond_dissociation_enthalpy_ev": 3.785}
{"bond": "C-O", "radicals_formed": "O=Cc1cc[c]cc1 + [O]O", "bond_dissociation_enthalpy_ev": 3.652}
{"bond": "O-O", "radicals_formed": "[O]c1ccc(C=O)cc1 + hydroxyl radical ([OH])", "bond_dissociation_enthalpy_ev": 1.034}

N#Cn1nccc1NN

{"bond": "C-H", "radicals_formed": "N#Cn1nc[c]c1NN + hydrogen atom ([H])", "bond_dissociation_enthalpy_ev": 5.268}
{"bond": "C-H", "radicals_formed": "N#Cn1n[c]cc1NN + hydrogen atom ([H])", "bond_dissociation_enthalpy_ev": 5.073}
{"bond": "C-N", "radicals_formed": "[C]#N + NNC1=CC=N[N]1", "bond_dissociation_enthalpy_ev": 4.163}
{"bond": "C-N", "radicals_formed": "N#Cn1[c]ccn1 + [NH]N", "bond_dissociation_enthalpy_ev": 4.020}
{"bond": "N-H", "radicals_formed": "N#Cn1nccc1N[NH] + hydrogen atom ([H])", "bond_dissociation_enthalpy_ev": 3.598}
{"bond": "N-H", "radicals_formed": "N#Cn1nccc1[N]N + hydrogen atom ([H])", "bond_dissociation_enthalpy_ev": 3.239}
{"bond": "N-N", "radicals_formed": "N#Cn1nccc1[NH] + amino radical ([NH2])", "bond_dissociation_enthalpy_ev": 2.166}

C=CC[SiH2]C

{"bond": "C-H", "radicals_formed": "[CH]=CC[SiH2]C + hydrogen atom ([H])", "bond_dissociation_enthalpy_ev": 4.825}
{"bond": "C-H", "radicals_formed": "C=[C]C[SiH2]C + hydrogen atom ([H])", "bond_dissociation_enthalpy_ev": 4.635}
{"bond": "C-H", "radicals_formed": "[CH2][SiH2]CC=C + hydrogen atom ([H])", "bond_dissociation_enthalpy_ev": 4.394}
{"bond": "C-C", "radicals_formed": "vinyl radical ([CH]=C) + [CH2][SiH2]C", "bond_dissociation_enthalpy_ev": 4.291}
{"bond": "Si-H", "radicals_formed": "C=CC[SiH]C + hydrogen atom ([H])", "bond_dissociation_enthalpy_ev": 4.037}
{"bond": "C-Si", "radicals_formed": "C=CC[SiH2] + methyl radical ([CH3])", "bond_dissociation_enthalpy_ev": 3.944}
{"bond": "C-H", "radicals_formed": "C=C[CH][SiH2]C + hydrogen atom ([H])", "bond_dissociation_enthalpy_ev": 3.753}
{"bond": "C-Si", "radicals_formed": "allyl radical ([CH2]C=C) + C[SiH2]", "bond_dissociation_enthalpy_ev": 3.222}

CCC1C=C1Cl

{"bond": "C-H", "radicals_formed": "CCC1[C]=C1Cl + hydrogen atom ([H])", "bond_dissociation_enthalpy_ev": 4.751}
{"bond": "C-H", "radicals_formed": "[CH2]CC1C=C1Cl + hydrogen atom ([H])", "bond_dissociation_enthalpy_ev": 4.406}
{"bond": "C-H", "radicals_formed": "C[CH]C1C=C1Cl + hydrogen atom ([H])", "bond_dissociation_enthalpy_ev": 4.114}
{"bond": "C-H", "radicals_formed": "CC[C]1C=C1Cl + hydrogen atom ([H])", "bond_dissociation_enthalpy_ev": 3.937}
{"bond": "C-Cl", "radicals_formed": "CCC1[C]=C1 + chlorine atom ([Cl])", "bond_dissociation_enthalpy_ev": 3.930}
{"bond": "C-C", "radicals_formed": "ethyl radical ([CH2]C) + ClC1=C[CH]1", "bond_dissociation_enthalpy_ev": 3.888}
{"bond": "C-C", "radicals_formed": "methyl radical ([CH3]) + [CH2]C1C=C1Cl", "bond_dissociation_enthalpy_ev": 3.709}

COCC=CNC(C)=O

{"bond": "C-H", "radicals_formed": "COCC=[C]NC(C)=O + hydrogen atom ([H])", "bond_dissociation_enthalpy_ev": 4.914}
{"bond": "C-N", "radicals_formed": "[CH]=CCOC + CC([NH])=O", "bond_dissociation_enthalpy_ev": 4.875}
{"bond": "C-H", "radicals_formed": "COC[C]=CNC(C)=O + hydrogen atom ([H])", "bond_dissociation_enthalpy_ev": 4.867}
{"bond": "C-C", "radicals_formed": "[CH2]OC + [CH]=CNC(C)=O", "bond_dissociation_enthalpy_ev": 4.354}
{"bond": "C-H", "radicals_formed": "[CH2]C(=O)NC=CCOC + hydrogen atom ([H])", "bond_dissociation_enthalpy_ev": 4.243}
{"bond": "C-H", "radicals_formed": "[CH2]OCC=CNC(C)=O + hydrogen atom ([H])", "bond_dissociation_enthalpy_ev": 4.214}
{"bond": "N-H", "radicals_formed": "COCC=C[N]C(C)=O + hydrogen atom ([H])", "bond_dissociation_enthalpy_ev": 4.153}
{"bond": "C-C", "radicals_formed": "COCC=CN[C]=O + methyl radical ([CH3])", "bond_dissociation_enthalpy_ev": 3.873}
{"bond": "C-N", "radicals_formed": "COCC=C[NH] + acetyl radical (C[C]=O)", "bond_dissociation_enthalpy_ev": 3.652}
{"bond": "C-O", "radicals_formed": "methyl radical ([CH3]) + CC(=O)NC=CC[O]", "bond_dissociation_enthalpy_ev": 3.595}
{"bond": "C-H", "radicals_formed": "CO[CH]C=CNC(C)=O + hydrogen atom ([H])", "bond_dissociation_enthalpy_ev": 3.433}
{"bond": "C-O", "radicals_formed": "methoxy radical (C[O]) + [CH2]C=CNC(C)=O", "bond_dissociation_enthalpy_ev": 3.046}

NC(=O)COc1cccc(C(=O)O)c1

{"bond": "N-H", "radicals_formed": "[NH]C(=O)COc1cccc(C(=O)O)c1 + hydrogen atom ([H])", "bond_dissociation_enthalpy_ev": 5.013}
{"bond": "C-H", "radicals_formed": "NC(=O)COc1cc[c]c(C(=O)O)c1 + hydrogen atom ([H])", "bond_dissociation_enthalpy_ev": 4.985}
{"bond": "C-H", "radicals_formed": "NC(=O)COc1[c]c(C(=O)O)ccc1 + hydrogen atom ([H])", "bond_dissociation_enthalpy_ev": 4.954}
{"bond": "C-H", "radicals_formed": "NC(=O)COc1[c]ccc(C(=O)O)c1 + hydrogen atom ([H])", "bond_dissociation_enthalpy_ev": 4.914}
{"bond": "C-H", "radicals_formed": "NC(=O)COc1c[c]cc(C(=O)O)c1 + hydrogen atom ([H])", "bond_dissociation_enthalpy_ev": 4.909}
{"bond": "O-H", "radicals_formed": "NC(=O)COc1cccc(C([O])=O)c1 + hydrogen atom ([H])", "bond_dissociation_enthalpy_ev": 4.765}
{"bond": "C-O", "radicals_formed": "NC(=O)COc1cccc([C]=O)c1 + hydroxyl radical ([OH])", "bond_dissociation_enthalpy_ev": 4.760}
{"bond": "C-C", "radicals_formed": "NC(=O)COc1c[c]ccc1 + O=[C]O", "bond_dissociation_enthalpy_ev": 4.628}
{"bond": "C-N", "radicals_formed": "amino radical ([NH2]) + O=[C]COc1cccc(C(=O)O)c1", "bond_dissociation_enthalpy_ev": 4.395}
{"bond": "C-O", "radicals_formed": "NC(=O)C[O] + O=C(O)c1c[c]ccc1", "bond_dissociation_enthalpy_ev": 4.385}
{"bond": "C-H", "radicals_formed": "NC(=O)[CH]Oc1cccc(C(=O)O)c1 + hydrogen atom ([H])", "bond_dissociation_enthalpy_ev": 3.958}
{"bond": "C-C", "radicals_formed": "N[C]=O + [CH2]Oc1cccc(C(=O)O)c1", "bond_dissociation_enthalpy_ev": 3.702}
{"bond": "C-O", "radicals_formed": "[CH2]C(N)=O + [O]c1cccc(C(=O)O)c1", "bond_dissociation_enthalpy_ev": 2.817}